## Electron affinities of radicals (calculated, isolated molecules, 298.15 K, from a machine-learned potential, ±0.5 kcal/mol)

| radical | anion | electron affinity (kcal/mol) |
| --- | --- | --- |
| CO[C]1CC(F)OC1=O | CO[C-]1CC(F)OC1=O | 37.5 |
| [CH2]C(=O)c1cc(F)nc(CN)c1 | [CH2-]C(=O)c1cc(F)nc(CN)c1 | 59.5 |
| CC(=O)c1cc(F)nc(C[NH])c1 | CC(=O)c1cc(F)nc(C[NH-])c1 | 34.9 |
| COCC(O)[S] | COCC(O)[S-] | 59.4 |
| [CH2]C(=O)c1ncc(C2CC2)cn1 | [CH2-]C(=O)c1ncc(C2CC2)cn1 | 44.2 |
| [CH2]S(=O)(=O)C1OC1c1ccco1 | [CH2-]S(=O)(=O)C1OC1c1ccco1 | 58.4 |
| CS(=O)(=O)[C]1OC1c1ccco1 | CS(=O)(=O)[C-]1OC1c1ccco1 | 55.5 |